Electron affinities of radicals (calculated, gas phase, 298.15 K, ±0.03 eV)

radical: anion, electron affinity (eV)
- CN1CCN([O])CC1: CN1CCN([O-])CC1, 0.638
- C=CCCC(C)OC(=O)[CH]Cc1ccccc1: C=CCCC(C)OC(=O)[CH-]Cc1ccccc1, 1.941
- C#Cc1cnc(C([CH2])=O)cc1C=O: C#Cc1cnc(C([CH2-])=O)cc1C=O, 2.392
- [CH2]C(=O)Oc1nc2ccc(C(=O)OC)cc2[nH]1: [CH2-]C(=O)Oc1nc2ccc(C(=O)OC)cc2[nH]1, 3.001
- COC(=O)c1ccc2c(c1)[N]C(OC(C)=O)=N2: COC(=O)c1ccc2nc(OC(C)=O)[n-]c2c1, 3.807
- [C]#Cc1cnc(C(C)=O)cc1C=O: [C-]#Cc1cnc(C(C)=O)cc1C=O, 4.106